Reaction energies (computed, gas phase, 298.15 K, ±0.8 kcal/mol):

{"reaction": "CC(=O)Nc1cnc(Br)nc1 + O (water) = CC(=O)O (acetic acid) + Nc1cnc(Br)nc1", "heat_of_reaction_kcal_per_mol": 0.6, "gibbs_energy_of_reaction_kcal_per_mol": -0.8, "log10_k": 0.6}
{"reaction": "CC(=O)Nc1cnc(C#N)nc1 + O (water) = CC(=O)Nc1cnc(C(N)=O)nc1", "heat_of_reaction_kcal_per_mol": -22.1, "gibbs_energy_of_reaction_kcal_per_mol": -10.9, "log10_k": 8.0}
{"reaction": "CC(=O)Nc1cnc(C(C)(C)C)nc1 + O (water) = CC(=O)O (acetic acid) + CC(C)(C)c1ncc(N)cn1", "heat_of_reaction_kcal_per_mol": 1.0, "gibbs_energy_of_reaction_kcal_per_mol": -0.4, "log10_k": 0.3}
{"reaction": "CC(=O)Nc1cnc(C(C)=O)nc1 + ClCl (chlorine) = CC(=O)Nc1cnc(C(=O)CCl)nc1 + Cl (hydrogen chloride)", "heat_of_reaction_kcal_per_mol": -24.3, "gibbs_energy_of_reaction_kcal_per_mol": -23.5, "log10_k": 17.2}
{"reaction": "CC(=O)Nc1cnc(C(C)C)nc1 + C (methane) = CC(=O)Nc1cnc(C)nc1 + CCC (propane)", "heat_of_reaction_kcal_per_mol": 4.2, "gibbs_energy_of_reaction_kcal_per_mol": 1.7, "log10_k": -1.2}
{"reaction": "CC(=O)Nc1cnc(C(F)(F)F)nc1 + O (water) = CC(=O)O (acetic acid) + Nc1cnc(C(F)(F)F)nc1", "heat_of_reaction_kcal_per_mol": -0.1, "gibbs_energy_of_reaction_kcal_per_mol": -1.5, "log10_k": 1.1}
{"reaction": "CC(=O)Nc1cnc(C(N)=O)nc1 + C (methane) = CC (ethane) + NC(=O)c1ncc(NC=O)cn1", "heat_of_reaction_kcal_per_mol": 9.2, "gibbs_energy_of_reaction_kcal_per_mol": 9.1, "log10_k": -6.7}
{"reaction": "CC(=O)Nc1cnc(C)nc1 + C (methane) = CC (ethane) + Cc1ncc(NC=O)cn1", "heat_of_reaction_kcal_per_mol": 8.9, "gibbs_energy_of_reaction_kcal_per_mol": 8.8, "log10_k": -6.5}